Conformers (calculated, isolated molecules, atoms numbered as in the SMILES, hydrogens last, from a machine-learned potential, ±0.1 kcal/mol):

**CN(C)[C@H]1CC[C@@H]1c1ccc(F)cc1**

{"conformer": "1", "shape": "C1-N2-C4-C5 -172°; C6-C7-C8-C9 125°", "relative_energy_kcal_per_mol": 0.00}
{"conformer": "2", "shape": "C1-N2-C4-C5 -50°; C6-C7-C8-C9 -147°", "relative_energy_kcal_per_mol": 1.72}
{"conformer": "3", "shape": "C1-N2-C4-C5 -61°; C6-C7-C8-C9 -50°", "relative_energy_kcal_per_mol": 1.77}
{"conformer": "4", "shape": "C1-N2-C4-C5 79°; C6-C7-C8-C9 -42°", "relative_energy_kcal_per_mol": 2.51}

**COCCON=O**

{"conformer": "1", "shape": "C1-O2-C3-C4 -174°; O2-C3-C4-O5 70°; C3-C4-O5-N6 -103°; C4-O5-N6-O7 176°", "relative_energy_kcal_per_mol": 0.00}
{"conformer": "2", "shape": "C1-O2-C3-C4 -179°; O2-C3-C4-O5 -176°; C3-C4-O5-N6 -94°; C4-O5-N6-O7 178°", "relative_energy_kcal_per_mol": 0.56}
{"conformer": "3", "shape": "C1-O2-C3-C4 -176°; O2-C3-C4-O5 69°; C3-C4-O5-N6 94°; C4-O5-N6-O7 -178°", "relative_energy_kcal_per_mol": 0.80}
{"conformer": "4", "shape": "C1-O2-C3-C4 179°; O2-C3-C4-O5 -180°; C3-C4-O5-N6 -179°; C4-O5-N6-O7 -180°", "relative_energy_kcal_per_mol": 1.44}

**CC(=O)N[C@H]1C[C@]2(C(=O)Nc3cccnn3)CCSCC[C@@H]2N1**

{"conformer": "1", "shape": "C1-C2-N4-C5 168°; C2-N4-C5-C6 177°; C6-C7-C8-O9 -107°; C7-C8-N10-C11 -158°; C8-N10-C11-C12 -33°; hydrogen bond N10-H···N23 1.89 Å", "relative_energy_kcal_per_mol": 0.00}
{"conformer": "2", "shape": "C1-C2-N4-C5 177°; C2-N4-C5-C6 -174°; C6-C7-C8-O9 11°; C7-C8-N10-C11 -173°; C8-N10-C11-C12 -8°; hydrogen bond N4-H···O9 2.14 Å", "relative_energy_kcal_per_mol": 0.81}
{"conformer": "3", "shape": "C1-C2-N4-C5 -178°; C2-N4-C5-C6 -173°; C6-C7-C8-O9 -27°; C7-C8-N10-C11 177°; C8-N10-C11-C12 6°; hydrogen bond N4-H···O9 2.14 Å; hydrogen bond N23-H···O3 2.29 Å", "relative_energy_kcal_per_mol": 1.97}
{"conformer": "4", "shape": "C1-C2-N4-C5 179°; C2-N4-C5-C6 77°; C6-C7-C8-O9 -95°; C7-C8-N10-C11 -153°; C8-N10-C11-C12 -41°; hydrogen bond N4-H···N16 2.26 Å; hydrogen bond N10-H···N23 1.88 Å", "relative_energy_kcal_per_mol": 3.46}
{"conformer": "5", "shape": "C1-C2-N4-C5 175°; C2-N4-C5-C6 78°; C6-C7-C8-O9 180°; C7-C8-N10-C11 169°; C8-N10-C11-C12 28°", "relative_energy_kcal_per_mol": 5.12}

**CC(=O)N[C@H]1C[C@@]2(C(=O)Nc3cccnn3)CCSCC[C@H]2N1**

{"conformer": "1", "shape": "C1-C2-N4-C5 176°; C2-N4-C5-C6 75°; C6-C7-C8-O9 -118°; C7-C8-N10-C11 177°; C8-N10-C11-C12 3°", "relative_energy_kcal_per_mol": 0.00}
{"conformer": "2", "shape": "C1-C2-N4-C5 174°; C2-N4-C5-C6 76°; C6-C7-C8-O9 -119°; C7-C8-N10-C11 179°; C8-N10-C11-C12 0°", "relative_energy_kcal_per_mol": 0.01}
{"conformer": "3", "shape": "C1-C2-N4-C5 -176°; C2-N4-C5-C6 -66°; C6-C7-C8-O9 -6°; C7-C8-N10-C11 173°; C8-N10-C11-C12 7°; hydrogen bond N23-H···O3 2.18 Å", "relative_energy_kcal_per_mol": 0.68}
{"conformer": "4", "shape": "C1-C2-N4-C5 170°; C2-N4-C5-C6 64°; C6-C7-C8-O9 -128°; C7-C8-N10-C11 171°; C8-N10-C11-C12 9°", "relative_energy_kcal_per_mol": 1.61}
{"conformer": "5", "shape": "C1-C2-N4-C5 176°; C2-N4-C5-C6 66°; C6-C7-C8-O9 8°; C7-C8-N10-C11 -179°; C8-N10-C11-C12 5°", "relative_energy_kcal_per_mol": 2.05}

**CC(=O)N[C@H](C(C)=O)N(c1nnon1)c1nc(S(C)(=O)=O)sc1Cl**

{"conformer": "1", "shape": "C1-C2-N4-C5 179°; C2-N4-C5-C6 -143°; N4-C5-C6-C7 -172°; N4-C5-N9-C10 67°; C5-N9-C10-N11 -176°", "relative_energy_kcal_per_mol": 0.00}
{"conformer": "2", "shape": "C1-C2-N4-C5 -171°; C2-N4-C5-C6 -175°; N4-C5-C6-C7 164°; N4-C5-N9-C10 -116°; C5-N9-C10-N11 158°", "relative_energy_kcal_per_mol": 0.12}
{"conformer": "3", "shape": "C1-C2-N4-C5 169°; C2-N4-C5-C6 -106°; N4-C5-C6-C7 -177°; N4-C5-N9-C10 -75°; C5-N9-C10-N11 -42°", "relative_energy_kcal_per_mol": 1.78}
{"conformer": "4", "shape": "C1-C2-N4-C5 -179°; C2-N4-C5-C6 -103°; N4-C5-C6-C7 44°; N4-C5-N9-C10 -80°; C5-N9-C10-N11 -30°; hydrogen bond N4-H···N16 2.28 Å", "relative_energy_kcal_per_mol": 2.01}
{"conformer": "5", "shape": "C1-C2-N4-C5 -178°; C2-N4-C5-C6 -117°; N4-C5-C6-C7 46°; N4-C5-N9-C10 61°; C5-N9-C10-N11 175°; hydrogen bond N4-H···N14 2.29 Å", "relative_energy_kcal_per_mol": 4.06}

**FC(F)(F)c1ccc(C2=CCC[C@H]2Cl)cc1**

{"conformer": "1", "shape": "F1-C2-C5-C6 -89°; C7-C8-C9-C10 -168°", "relative_energy_kcal_per_mol": 0.00}
{"conformer": "2", "shape": "F1-C2-C5-C6 -91°; C7-C8-C9-C10 -30°", "relative_energy_kcal_per_mol": 1.28}